Enthalpies of isomers of C9H10NO4P, calculated (isolated molecules, 298.15 K, ±0.03 eV):

isomer	relative enthalpy (eV)
O=C(O)C[P@H]Cc1ccc([N+](=O)[O-])cc1	0.000
O=C(O)CC[P@H]c1ccc([N+](=O)[O-])cc1	0.164
COC(=O)[P@H]Cc1ccc([N+](=O)[O-])cc1	0.654